Distorted molecules: computed positions (Å), displacements from the relaxed shape (Å), forces (meV/Å, ±9) and work on the way back, half of force times distance (meV); atoms in the order of the SMILES, hydrogens last

C=C[C@@H]1C(=O)OC[C@@H]1CO:

atom  x (Å)   y (Å)   z (Å)   dx (Å)  dy (Å)  dz (Å)  Fx (meV/Å)  Fy (meV/Å)  Fz (meV/Å)  work (meV)
C1    -1.997  -1.776  1.076   0.037   0.020   -0.049  -2888       -3155       3986        183
C2    -1.526  -0.961  0.231   -0.054  0.055   0.026   2637        2334        -3519       53
C3    -0.710  0.303   0.576   0.012   0.069   0.047   -896        -2593       -522        107
C4    -1.041  1.403   -0.364  0.105   -0.016  -0.032  -5207       1962        -127        287
O5    -2.192  1.608   -0.793  0.031   -0.029  0.009   2848        -584        413         -54
O6    -0.068  2.286   -0.517  0.018   0.046   0.001   1005        -312        154         -2
C7    1.096   1.774   0.204   0.025   0.059   0.046   -220        -2217       -2602       128
C8    0.753   0.204   0.333   -0.046  -0.020  0.004   2805        1736        2148        78
C9    1.233   -0.557  -0.838  0.013   0.000   0.062   -2283       1266        -2499       92
O10   2.590   -0.334  -0.956  -0.036  0.074   0.069   2459        -3176       -4036       301
H11   -1.961  -1.507  2.158   0.023   0.044   -0.020  -140        -517        -802        5
H12   -2.605  -2.699  0.790   -0.039  -0.004  -0.059  1166        1361        448         39
H13   -1.539  -1.306  -0.810  0.020   -0.030  0.033   -80         716         94          10
H14   -0.945  0.492   1.630   -0.013  -0.028  0.066   143         657         -308        20
H15   1.979   1.965   -0.435  0.039   0.041   0.023   -483        -53         664         3
H16   1.126   2.214   1.147   -0.043  -0.007  0.027   227         888         1523        -13
H17   1.384   -0.175  1.179   0.059   0.004   -0.015  -836        230         -320        22
H18   0.896   -1.563  -0.781  -0.053  0.044   -0.003  307         -1260       432         37
H19   0.692   -0.203  -1.785  -0.014  -0.034  0.003   524         -70         947         1
H20   2.898   -0.954  -1.845  -0.019  -0.072  -0.040  -1089       2789        3925        169

Sum of the work: 1464 meV. Energy above the relaxed shape: 1565 meV

C=C[C@@H](CC#N)O/C=C\c1ccc(OC)cc1:

atom  x (Å)   y (Å)   z (Å)   dx (Å)  dy (Å)  dz (Å)  Fx (meV/Å)  Fy (meV/Å)  Fz (meV/Å)  work (meV)
C1    0.309   4.849   0.932   -0.046  -0.070  -0.001  881         1792        1827        84
C2    0.760   3.645   0.572   -0.113  -0.084  -0.065  5456        3190        8406        715
C3    0.767   2.945   -0.565  0.154   -0.072  0.088   -5375       -360        -7563       734
C4    1.922   2.724   -1.602  0.048   -0.156  -0.099  590         3876        2677        421
C5    2.420   4.253   -2.076  0.058   0.071   -0.127  -3232       -11117      3291        697
N6    2.742   5.276   -2.314  0.018   0.054   -0.012  2293        7422        -1865       -232
O7    0.160   1.656   -0.188  -0.036  -0.017  0.241   11231       169         -4698       770
C8    -0.961  1.625   0.182   0.078   0.070   0.042   -11791      -5928       3448        595
C9    -1.744  0.417   0.367   -0.150  0.036   -0.101  2462        -817        1227        261
C10   -1.031  -1.090  0.279   0.032   -0.118  -0.056  2792        9286        -2816       424
C11   -1.695  -2.020  0.822   0.152   0.017   0.042   -7202       -5261       2826        533
C12   -1.477  -3.446  0.729   -0.056  -0.087  0.035   1171        5471        -639        282
C13   -0.389  -3.739  0.087   -0.216  -0.102  -0.060  9948        2107        -2395       1110
O14   0.568   -4.828  0.010   0.218   0.057   -0.003  -6492       -1968       2013        767
C15   -0.424  -5.781  0.542   0.030   0.182   0.093   3214        -7198       -5556       865
C16   0.570   -2.742  -0.254  -0.060  -0.154  0.050   662         6884        -4225       656
C17   0.244   -1.270  -0.381  0.050   0.009   -0.168  -2335       -7033       3117        352
H18   -0.252  5.436   0.242   0.050   0.005   -0.001  -662        259         -420        16
H19   0.626   5.486   1.936   0.041   0.069   0.073   -865        -2317       -2627       194
H20   1.610   3.262   1.398   0.077   0.043   0.069   -2319       455         -1902       145
H21   -0.146  3.680   -1.296  0.008   0.130   -0.072  2085        -2381       1618        205
H22   2.668   2.231   -0.923  0.017   -0.151  0.001   94          158         -1767       12
H23   1.501   2.284   -2.472  -0.151  0.021   -0.100  217         -892        -408        5
H24   -1.531  2.461   0.257   0.032   -0.025  -0.058  -1371       2879        483         72
H25   -2.702  0.350   1.049   -0.119  -0.111  0.150   1896        783         -1827       293
H26   -2.760  -1.723  1.204   0.060   0.107   -0.003  2086        -654        -397        -28
H27   -2.007  -4.211  0.946   0.057   -0.064  -0.107  -4511       -4082       2373        125
H28   0.195   -6.847  0.407   0.077   0.017   0.155   -1474       2206        182         24
H29   -0.620  -5.908  1.529   0.045   -0.016  0.012   -624        1226        3130        5
H30   -1.354  -6.062  -0.142  0.040   -0.059  -0.039  1812        1440        1300        32
H31   1.525   -2.827  -0.929  -0.071  -0.003  -0.202  -1663       -1254       1899        131
H32   1.014   -0.624  -0.593  0.184   -0.139  -0.024  1024        1662        -711        13

Sum of the work: 10276 meV. Energy above the relaxed shape: 10810 meV

OB(O)C1=C[C@@H](c2ccccc2)C1:

atom  x (Å)   y (Å)   z (Å)   dx (Å)  dy (Å)  dz (Å)  Fx (meV/Å)  Fy (meV/Å)  Fz (meV/Å)  work (meV)
O1    -1.736  -1.110  -3.844  -0.015  -0.022  0.030   -539        2164        -794        32
B2    -1.262  0.103   -3.249  0.020   0.027   0.077   -3259       -1117       -4830       234
O3    -1.667  1.275   -3.901  0.034   0.021   -0.018  -39         -1858       313         23
C4    -0.368  0.006   -2.134  -0.034  0.000   -0.037  4746        508         5451        182
C5    0.351   0.929   -1.349  0.036   -0.003  0.012   -1619       -196        -1515       38
C6    1.026   -0.059  -0.461  0.020   0.000   -0.013  2037        -518        50          -20
C7    0.735   -0.027  1.012   0.017   -0.041  -0.011  -685        588         875         23
C8    -0.579  0.260   1.538   -0.008  -0.027  0.054   1468        45          -2168       65
C9    -0.783  0.359   2.908   0.064   0.042   0.063   -1638       -256        -2991       152
C10   0.211   0.088   3.767   0.046   0.012   -0.003  225         -564        4019        4
C11   1.483   -0.177  3.326   0.031   0.016   0.004   -547        83          -2331       12
C12   1.763   -0.220  1.926   0.039   0.001   -0.032  -1840       507         2047        68
C13   0.329   -1.144  -1.254  0.100   0.001   0.022   -5910       1109        1042        283
H14   -2.303  -0.887  -4.651  -0.003  0.047   -0.026  1229        -434        1796        35
H15   -1.369  2.017   -3.416  -0.016  -0.007  0.017   401         1243        507         3
H16   0.360   2.034   -1.335  0.003   0.019   0.057   54          -622        13          5
H17   2.157   -0.153  -0.638  0.073   -0.043  -0.030  -1417       447         406         67
H18   -1.341  0.438   0.735   0.021   -0.037  -0.033  374         -137        1264        14
H19   -1.797  0.509   3.164   0.054   -0.019  -0.021  -717        314         851         31
H20   -0.095  0.013   4.886   -0.045  -0.086  0.058   990         308         -1974       93
H21   2.253   -0.359  3.994   0.007   0.020   -0.039  1316        -320        1192        22
H22   2.762   -0.340  1.660   0.033   0.091   0.046   1418        -350        -772        10
H23   0.746   -1.897  -1.761  -0.111  -0.043  0.056   2608        -2350       -2053       152
H24   -0.507  -1.750  -0.698  0.000   -0.057  -0.010  1346        1406        -398        38

Sum of the work: 1568 meV. Energy above the relaxed shape: 1581 meV

CC#C/C=C\C=N\CCl:

atom  x (Å)   y (Å)   z (Å)   dx (Å)  dy (Å)  dz (Å)  Fx (meV/Å)  Fy (meV/Å)  Fz (meV/Å)  work (meV)
C1    0.023   0.577   -3.507  0.009   -0.033  0.019   -735        2168        -58         40
C2    -0.414  0.963   -2.154  -0.017  -0.002  0.019   829         -605        -2037       26
C3    -0.738  1.247   -1.042  -0.004  -0.010  0.008   -452        314         1185        -4
C4    -1.160  1.634   0.254   -0.013  -0.003  -0.004  -85         568         -875        -1
C5    -0.845  0.981   1.356   -0.004  0.019   -0.027  -53         -1272       2950        52
C6    -0.069  -0.300  1.417   -0.021  -0.049  0.026   -1282       3719        -4244       133
N7    0.141   -0.861  2.469   -0.058  -0.002  -0.018  2045        -3441       3932        91
C8    1.007   -2.099  2.346   0.029   -0.039  -0.022  -1413       2114        2791        92
Cl9   2.558   -1.850  3.211   0.011   -0.009  0.019   -390        7           -280        5
H10   0.124   1.479   -4.161  -0.006  -0.024  -0.023  -28         -566        657         1
H11   0.957   0.088   -3.515  -0.007  0.009   -0.002  944         -701        134         7
H12   -0.730  -0.009  -3.977  -0.001  0.022   0.021   -490        -739        -304        11
H13   -1.743  2.538   0.309   0.004   0.003   -0.024  -98         136         92          1
H14   -1.202  1.321   2.371   -0.009  0.004   0.030   389         -246        -1329       22
H15   0.321   -0.607  0.455   0.002   0.010   0.028   210         -353        -398        7
H16   0.468   -2.857  2.886   -0.008  0.015   0.004   92          -477        -63         4
H17   1.212   -2.323  1.363   0.008   0.013   0.027   518         -625        -2153       31

Sum of the work: 517 meV. Energy above the relaxed shape: 511 meV

C=CCC1=C[C@@H]1N(C)C:

atom  x (Å)   y (Å)   z (Å)   dx (Å)  dy (Å)  dz (Å)  Fx (meV/Å)  Fy (meV/Å)  Fz (meV/Å)  work (meV)
C1    -0.283  2.496   -0.039  -0.046  0.050   0.001   1865        173         -157        39
C2    1.026   2.450   -0.377  -0.028  0.001   -0.011  757         2245        528         12
C3    1.824   1.306   -0.984  0.019   0.019   -0.026  -770        -1254       1822        43
C4    0.985   0.049   -0.996  -0.018  -0.003  0.095   -974        -1244       -3747       167
C5    0.340   -0.864  -1.796  -0.047  -0.042  0.031   1511        2416        564         78
C6    0.344   -1.095  -0.343  -0.014  -0.013  0.016   -2259       2680        203         0
N7    -0.866  -0.833  0.482   -0.007  0.040   0.090   -1056       -2979       -5863       320
C8    -0.583  -0.678  1.766   -0.041  -0.060  -0.021  3772        2769        6139        225
C9    -1.712  -2.071  0.259   0.015   -0.038  -0.019  -1558       3337        2476        99
H10   -0.714  3.407   0.399   -0.017  0.076   0.023   127         -682        -269        30
H11   -0.797  1.571   -0.145  0.055   0.006   0.024   -1030       -295        -7          29
H12   1.659   3.388   -0.173  0.016   0.042   0.041   -968        -1394       -469        47
H13   2.147   1.529   -2.003  -0.044  -0.043  -0.064  214         35          276         14
H14   2.677   1.056   -0.275  0.000   -0.019  0.057   -586        637         -1102       37
H15   0.131   -1.246  -2.817  0.049   -0.072  -0.022  74          386         1172        25
H16   0.957   -1.820  -0.008  -0.032  0.060   -0.061  1822        -2776       1766        166
H17   -1.395  -0.369  2.417   0.066   0.068   0.072   -608        -222        -224        36
H18   0.165   0.247   1.924   0.075   -0.019  0.062   -1366       -1717       -549        52
H19   -0.031  -1.485  2.356   -0.014  -0.022  0.099   -560        142         -880        41
H20   -1.271  -2.886  0.724   -0.009  0.060   0.042   1044        -1820       796         43
H21   -1.908  -2.257  -0.745  0.063   -0.051  0.023   -225        -61         -1704       25
H22   -2.673  -1.867  0.820   -0.021  -0.015  -0.005  776         -377        -772        3

Sum of the work: 1531 meV. Energy above the relaxed shape: 1522 meV